# Computed reaction enthalpies from bond strengths (gas phase, 298.15 K, bond dissociation enthalpies in kJ/mol, from a machine-learned potential, ±2 kJ/mol)

C=CC(OCC=CC1CCC1)C(C)C + N → NC1CCC1 + C=CCOC(C=C)C(C)C
Broken: C-C in C=CC(OCC=CC1CCC1)C(C)C 430.1, N-H in N 448.6
Formed: C-N in NC1CCC1 370.3, C-H in C=CCOC(C=C)C(C)C 467.4
ΔH = 878.7 - 837.7 = 41.0 kJ/mol

O=CC=CC(=O)OC[SiH3] + S → [SiH3]CS + O=CC=CC(=O)O
Broken: C-O in O=CC=CC(=O)OC[SiH3] 351.8, S-H in S 380.5
Formed: C-S in [SiH3]CS 301.3, O-H in O=CC=CC(=O)O 463.6
ΔH = 732.3 - 764.9 = -32.6 kJ/mol